Isomers of C12H13ClN2O (computed, gas phase, 298.15 K, ±3 kJ/mol):

isomer,relative enthalpy (kJ/mol)
CCc1c(Cl)cc(C=O)c(N(C)C)c1C#N,96
CCc1c(N)cccc1Cc1cc(Cl)on1,132
CC(C)(CO)c1cnc2ccc(Cl)nc2c1,0